## Proton affinities of FC(F)c1nncs1, computed (isolated molecules, 298.15 K, from a machine-learned potential, ±0.5 kcal/mol)

{"ion_formed": "FC(F)c1n[nH+]cs1", "atom": "N", "proton_affinity_kcal_per_mol": 203.4}
{"ion_formed": "FC(F)c1[nH+]ncs1", "atom": "N", "proton_affinity_kcal_per_mol": 202.0}